## Calculated acidities (gas phase, 298.15 K, machine-learned potential, ±0.02 eV)

### C=CCNC

ion formed: atom, deprotonation enthalpy (eV)
C=CC[N-]C: N, 16.880

### NS(=O)(=O)C(O)(c1ccccc1)c1cncc(OC(F)(F)F)n1

[NH-]S(=O)(=O)C(O)(c1ccccc1)c1cncc(OC(F)(F)F)n1: N, 14.216

### CCc1nnc(S)[nH]1

CCc1nnc([S-])[nH]1: S, 14.303
CCc1nnc(S)[n-]1: N, 14.423